Conformers (computed, gas phase, atoms numbered as in the SMILES, hydrogens last, ±0.4 kJ/mol):

CCCCC(=O)OC:

conformer  shape                                                                    relative energy (kJ/mol)
1          C1-C2-C3-C4 -179°; C2-C3-C4-C5 -70°; C3-C4-C5-O6 -16°; C4-C5-O7-C8 178°  0.0
2          C1-C2-C3-C4 180°; C2-C3-C4-C5 179°; C3-C4-C5-O6 1°; C4-C5-O7-C8 -180°    1.0
3          C1-C2-C3-C4 -62°; C2-C3-C4-C5 -66°; C3-C4-C5-O6 -21°; C4-C5-O7-C8 178°   2.6
4          C1-C2-C3-C4 61°; C2-C3-C4-C5 62°; C3-C4-C5-O6 49°; C4-C5-O7-C8 -179°     3.1
5          C1-C2-C3-C4 180°; C2-C3-C4-C5 179°; C3-C4-C5-O6 -96°; C4-C5-O7-C8 -177°  3.1

CC/C(=N/C[C@@H]1CO1)OC:

conformer  shape                                                                   relative energy (kJ/mol)
1          C1-C2-C3-N4 -2°; C3-N4-C5-C6 87°; N4-C5-C6-C7 26°; C2-C3-O9-C10 31°     0.0
2          C1-C2-C3-N4 1°; C3-N4-C5-C6 -180°; N4-C5-C6-C7 -97°; C2-C3-O9-C10 1°    0.6
3          C1-C2-C3-N4 -1°; C3-N4-C5-C6 -83°; N4-C5-C6-C7 -90°; C2-C3-O9-C10 6°    2.8
4          C1-C2-C3-N4 -97°; C3-N4-C5-C6 174°; N4-C5-C6-C7 -96°; C2-C3-O9-C10 18°  4.6

CCCC(=O)NCNC(C)=O:

conformer  shape                                                                                      relative energy (kJ/mol)
1          C1-C2-C3-C4 63°; C2-C3-C4-O5 57°; C3-C4-N6-C7 170°; C4-N6-C7-N8 -67°; N6-C7-N8-C9 -67°     0.0
2          C1-C2-C3-C4 -179°; C2-C3-C4-O5 66°; C3-C4-N6-C7 170°; C4-N6-C7-N8 -68°; N6-C7-N8-C9 -68°   3.0
3          C1-C2-C3-C4 -179°; C2-C3-C4-O5 -11°; C3-C4-N6-C7 171°; C4-N6-C7-N8 -68°; N6-C7-N8-C9 -70°  3.6
4          C1-C2-C3-C4 -179°; C2-C3-C4-O5 16°; C3-C4-N6-C7 -170°; C4-N6-C7-N8 67°; N6-C7-N8-C9 68°    4.2
5          C1-C2-C3-C4 -59°; C2-C3-C4-O5 118°; C3-C4-N6-C7 -173°; C4-N6-C7-N8 70°; N6-C7-N8-C9 68°    5.3

CC(C)(C)c1ccnc(C[C@@H]2CC[C@@H]3NCC[C@H]3O2)c1:

conformer  shape                                                                                                                       relative energy (kJ/mol)
1          C1-C2-C5-C6 -1°; N8-C9-C10-C11 71°; C9-C10-C11-C12 176°; C10 on C11 axial; N15 on C14 equatorial; C17 on C18 equatorial     0.0
2          C1-C2-C5-C6 -179°; N8-C9-C10-C11 95°; C9-C10-C11-C12 -70°; C10 on C11 axial; N15 on C14 equatorial; C17 on C18 equatorial   2.1
3          C1-C2-C5-C6 -178°; N8-C9-C10-C11 95°; C9-C10-C11-C12 -72°; C10 on C11 axial; N15 on C14 equatorial; C17 on C18 equatorial   2.1
4          C1-C2-C5-C6 119°; N8-C9-C10-C11 97°; C9-C10-C11-C12 -65°; C10 on C11 axial; N15 on C14 equatorial; C17 on C18 equatorial    2.2
5          C1-C2-C5-C6 -61°; N8-C9-C10-C11 -110°; C9-C10-C11-C12 168°; C10 on C11 axial; N15 on C14 equatorial; C17 on C18 equatorial  2.6

CC(C)(C)c1ccnc(C[C@@H]2CC[C@H]3NCC[C@@H]3O2)c1:

conformer  shape                                                                                                                            relative energy (kJ/mol)
1          C1-C2-C5-C6 3°; N8-C9-C10-C11 93°; C9-C10-C11-C12 -171°; C10 on C11 equatorial; N15 on C14 equatorial; C17 on C18 equatorial     0.0
2          C1-C2-C5-C6 2°; N8-C9-C10-C11 82°; C9-C10-C11-C12 -172°; C10 on C11 equatorial; N15 on C14 equatorial; C17 on C18 equatorial     0.0
3          C1-C2-C5-C6 -118°; N8-C9-C10-C11 94°; C9-C10-C11-C12 -171°; C10 on C11 equatorial; N15 on C14 equatorial; C17 on C18 equatorial  0.4
4          C1-C2-C5-C6 -2°; N8-C9-C10-C11 -64°; C9-C10-C11-C12 -63°; C10 on C11 equatorial; N15 on C14 equatorial; C17 on C18 equatorial    2.0
5          C1-C2-C5-C6 0°; N8-C9-C10-C11 93°; C9-C10-C11-C12 -69°; C10 on C11 equatorial; N15 on C14 equatorial; C17 on C18 equatorial      4.4

CC(C)(C)c1ccnc(C[C@@H]2CC[C@H]3NCC[C@H]3O2)c1:

conformer  shape                                                                                                                    relative energy (kJ/mol)
1          C1-C2-C5-C6 -1°; N8-C9-C10-C11 98°; C9-C10-C11-C12 -62°; C10 on C11 axial; N15 on C14 axial; C17 on C18 equatorial       0.0
2          C1-C2-C5-C6 1°; N8-C9-C10-C11 97°; C9-C10-C11-C12 -168°                                                                  3.9
3          C1-C2-C5-C6 0°; N8-C9-C10-C11 -104°; C9-C10-C11-C12 52°; C10 on C11 equatorial; N15 on C14 equatorial; C17 on C18 axial  5.1
4          C1-C2-C5-C6 121°; N8-C9-C10-C11 98°; C9-C10-C11-C12 -57°                                                                 5.9
5          C1-C2-C5-C6 0°; N8-C9-C10-C11 97°; C9-C10-C11-C12 -68°; C10 on C11 equatorial; N15 on C14 equatorial; C17 on C18 axial   7.4